Geometry and vibrations of NS(=O)(=O)[C@H]1CC[C@H]2CCCCO[C@@]2(C(=O)c2ccno2)N1, C13H19N3O5S, computed (isolated molecules, Å, at the energy minimum)

41
NS(=O)(=O)[C@H]1CC[C@H]2CCCCO[C@@]2(C(=O)c2ccno2)N1
N 3.509 1.409 -1.144
S 3.128 1.567 0.441
O 3.445 2.909 0.812
O 3.642 0.445 1.162
C 1.348 1.406 0.473
C 0.658 2.406 -0.433
C -0.840 2.135 -0.390
C -1.174 0.692 -0.785
C -0.936 0.409 -2.272
C -1.924 -0.607 -2.843
C -1.746 -2.029 -2.322
C -1.655 -2.138 -0.812
O -0.406 -1.624 -0.349
C -0.381 -0.282 0.091
C -0.962 -0.321 1.525
O -1.985 0.250 1.842
C -0.270 -1.132 2.560
C -0.597 -1.301 3.869
C 0.418 -2.161 4.350
N 1.279 -2.479 3.416
O 0.847 -1.828 2.272
N 1.028 0.053 0.070
H 3.876 0.496 -1.365
H 4.094 2.170 -1.454
H 1.119 1.632 1.527
H 0.884 3.418 -0.101
H 1.044 2.278 -1.445
H -1.363 2.813 -1.067
H -1.219 2.333 0.614
H -2.233 0.546 -0.565
H -1.051 1.346 -2.822
H 0.091 0.072 -2.428
H -1.838 -0.622 -3.931
H -2.939 -0.265 -2.618
H -0.831 -2.463 -2.730
H -2.577 -2.650 -2.665
H -2.493 -1.639 -0.316
H -1.666 -3.184 -0.509
H -1.432 -0.872 4.388
H 0.559 -2.562 5.339
H 1.551 -0.625 0.613

Vibrational wavenumbers, cm⁻¹: 25, 33, 48, 58, 83, 108, 113, 140, 152, 169, 206, 212, 218, 241, 268, 281, 293, 324, 328, 355, 382, 394, 410, 428, 444, 474, 487, 514, 536, 557, 560, 618, 624, 630, 638, 719, 781, 784, 817, 833, 838, 842, 857, 873, 900, 917, 927, 928, 942, 948, 959, 987, 1001, 1002, 1021, 1038, 1057, 1086, 1088, 1097, 1110, 1126, 1144, 1155, 1174, 1182, 1197, 1213, 1232, 1236, 1262, 1276, 1292, 1298, 1312, 1332, 1335, 1357, 1367, 1372, 1381, 1385, 1396, 1402, 1406, 1409, 1415, 1477, 1489, 1490, 1496, 1500, 1507, 1508, 1516, 1588, 1613, 1732, 2945, 3017, 3027, 3032, 3034, 3047, 3063, 3066, 3070, 3082, 3087, 3093, 3099, 3122, 3259, 3293, 3524, 3547, 3665
Zero-point energy: 875 kJ/mol
Entropy at 298.15 K (vibrations below 60 cm^-1 counted as 60): 603.0 J/(mol K)
Rotational constants (GHz): 0.304, 0.267, 0.178